# Computed conformers (isolated molecules, atoms numbered as in the SMILES, hydrogens last, ±0.4 kJ/mol)

## CO[C@](O)(CCO)c1ccncc1

conformer,shape,energy above the lowest (kJ/mol)
1,C1-O2-C3-O4 -56°; O2-C3-O4-H17 -76°; O2-C3-C5-C6 58°; C3-C5-C6-O7 62°; C5-C6-O7-H22 75°; hydrogen bond O4-H···O7 1.90 Å,0.0
2,C1-O2-C3-O4 -57°; O2-C3-O4-H17 -69°; O2-C3-C5-C6 55°; C3-C5-C6-O7 -75°; C5-C6-O7-H22 48°; hydrogen bond O7-H···O2 1.98 Å,6.9
3,C1-O2-C3-O4 64°; O2-C3-O4-H17 60°; O2-C3-C5-C6 -179°; C3-C5-C6-O7 -71°; C5-C6-O7-H22 43°; hydrogen bond O7-H···O4 1.99 Å,11.9
4,C1-O2-C3-O4 -54°; O2-C3-O4-H17 80°; O2-C3-C5-C6 66°; C3-C5-C6-O7 77°; C5-C6-O7-H22 -55°; hydrogen bond O7-H···O4 2.05 Å,14.2
5,C1-O2-C3-O4 -60°; O2-C3-O4-H17 -62°; O2-C3-C5-C6 -178°; C3-C5-C6-O7 -175°; C5-C6-O7-H22 -176°,14.9

## CO[C@](O)(CCc1ccccc1)c1ccccc1

conformer,shape,energy above the lowest (kJ/mol)
1,C1-O2-C3-O4 -57°; O2-C3-O4-H22 -67°; O2-C3-C5-C6 48°; C3-C5-C6-C7 62°; C5-C6-C7-C8 73°,0.0
2,C1-O2-C3-O4 -62°; O2-C3-O4-H22 -60°; O2-C3-C5-C6 180°; C3-C5-C6-C7 -180°; C5-C6-C7-C8 -85°,2.9
3,C1-O2-C3-O4 -64°; O2-C3-O4-H22 -58°; O2-C3-C5-C6 -178°; C3-C5-C6-C7 86°; C5-C6-C7-C8 62°,3.8
4,C1-O2-C3-O4 61°; O2-C3-O4-H22 67°; O2-C3-C5-C6 -56°; C3-C5-C6-C7 -179°; C5-C6-C7-C8 -89°,4.3
5,C1-O2-C3-O4 -58°; O2-C3-O4-H22 -63°; O2-C3-C5-C6 60°; C3-C5-C6-C7 -179°; C5-C6-C7-C8 -87°,5.7

## CO[C@](O)(CCc1ccccc1)c1ccco1

conformer,shape,energy above the lowest (kJ/mol)
1,C1-O2-C3-O4 -61°; O2-C3-O4-H21 -68°; O2-C3-C5-C6 47°; C3-C5-C6-C7 61°; C5-C6-C7-C8 -106°,0.0
2,C1-O2-C3-O4 -66°; O2-C3-O4-H21 -58°; O2-C3-C5-C6 180°; C3-C5-C6-C7 -180°; C5-C6-C7-C8 99°,3.7
3,C1-O2-C3-O4 -62°; O2-C3-O4-H21 -81°; O2-C3-C5-C6 179°; C3-C5-C6-C7 -74°; C5-C6-C7-C8 -66°,5.1
4,C1-O2-C3-O4 -68°; O2-C3-O4-H21 -56°; O2-C3-C5-C6 172°; C3-C5-C6-C7 74°; C5-C6-C7-C8 60°,5.9
5,C1-O2-C3-O4 -62°; O2-C3-O4-H21 76°; O2-C3-C5-C6 -179°; C3-C5-C6-C7 179°; C5-C6-C7-C8 95°,10.3

## CO[C@](O)(CCl)Cc1ccc([N+](=O)[O-])cc1

conformer,shape,energy above the lowest (kJ/mol)
1,C1-O2-C3-O4 -57°; O2-C3-O4-H20 -69°; O2-C3-C5-Cl6 67°; O2-C3-C7-C8 170°; C3-C7-C8-C9 -108°,0.0
2,C1-O2-C3-O4 65°; O2-C3-O4-H20 53°; O2-C3-C5-Cl6 -56°; O2-C3-C7-C8 179°; C3-C7-C8-C9 -97°,1.3
3,C1-O2-C3-O4 -22°; O2-C3-O4-H20 -74°; O2-C3-C5-Cl6 71°; O2-C3-C7-C8 -57°; C3-C7-C8-C9 -83°,5.6
4,C1-O2-C3-O4 66°; O2-C3-O4-H20 -78°; O2-C3-C5-Cl6 -54°; O2-C3-C7-C8 177°; C3-C7-C8-C9 -100°,8.5
5,C1-O2-C3-O4 62°; O2-C3-O4-H20 -92°; O2-C3-C5-Cl6 87°; O2-C3-C7-C8 68°; C3-C7-C8-C9 108°,9.0

## CO[C@](O)(CCl)c1ccc(C#N)cc1

conformer,shape,energy above the lowest (kJ/mol)
1,C1-O2-C3-O4 -55°; O2-C3-O4-H18 -70°; O2-C3-C5-Cl6 69°; O2-C3-C7-C8 -144°,0.0
2,C1-O2-C3-O4 64°; O2-C3-O4-H18 64°; O2-C3-C5-Cl6 -55°; O2-C3-C7-C8 22°,8.2
3,C1-O2-C3-O4 -59°; O2-C3-O4-H18 -66°; O2-C3-C5-Cl6 179°; O2-C3-C7-C8 -140°,8.3
4,C1-O2-C3-O4 -53°; O2-C3-O4-H18 87°; O2-C3-C5-Cl6 -175°; O2-C3-C7-C8 29°,15.5
5,C1-O2-C3-O4 59°; O2-C3-O4-H18 66°; O2-C3-C5-Cl6 -174°; O2-C3-C7-C8 31°,16.1